Bond dissociation enthalpies, calculated (isolated molecules, 298.15 K, some bonds left out, ±2 kJ/mol)

**O=C(OO)c1ccco1**

bond: radicals formed; bond dissociation enthalpy (kJ/mol)
- C-H: O=C(OO)c1[c]cco1 + [H]; 507.4
- C-H: O=C(OO)c1c[c]co1 + [H]; 504.9
- C-H: O=C(OO)c1cc[c]o1 + [H]; 503.5
- O-H: [O]OC(=O)c1ccco1 + [H]; 404.2
- C-O: O=[C]c1ccco1 + [O]O; 337.4
- O-O: [O]C(=O)c1ccco1 + [OH]; 191.1

**O=Cc1ccco1**

- C-H: O=Cc1[c]cco1 + [H]; 505.7
- C-H: O=Cc1c[c]co1 + [H]; 502.9
- C-H: O=Cc1cc[c]o1 + [H]; 501.0
- C-C: [CH]=O + [c]1ccco1; 445.2
- C-H: O=[C]c1ccco1 + [H]; 381.9

**O=[N+]([O-])Nc1ccco1**

- C-H: O=[N+]([O-])Nc1[c]cco1 + [H]; 506.6
- C-H: O=[N+]([O-])Nc1c[c]co1 + [H]; 503.8
- C-H: O=[N+]([O-])Nc1cc[c]o1 + [H]; 501.1
- C-N: [NH][N+](=O)[O-] + [c]1ccco1; 459.7
- N-H: O=[N+]([O-])[N]c1ccco1 + [H]; 346.7
- N-N: O=[N+][O-] + [NH]c1ccco1; 96.4

**O=[N+]([O-])c1ccc(S)o1**

- C-H: O=[N+]([O-])c1c[c]c(S)o1 + [H]; 506.2
- C-S: O=[N+]([O-])c1cc[c]o1 + [SH]; 397.8
- S-H: O=[N+]([O-])c1ccc([S])o1 + [H]; 313.4
- C-N: O=[N+][O-] + Sc1cc[c]o1; 311.5

**OB(O)c1ccco1**

- B-O: [OH] + O[B]c1ccco1; 629.2
- C-B: O[B]O + [c]1ccco1; 540.4
- C-H: OB(O)c1[c]cco1 + [H]; 501.9
- C-H: OB(O)c1c[c]co1 + [H]; 501.6
- C-H: OB(O)c1cc[c]o1 + [H]; 499.1
- O-H: [O]B(O)c1ccco1 + [H]; 494.4

**Oc1ccc(C2CO2)o1**

- C-H: Oc1[c]cc(C2CO2)o1 + [H]; 509.5
- C-H: Oc1c[c]c(C2CO2)o1 + [H]; 499.9
- C-O: [OH] + [c]1ccc(C2CO2)o1; 491.7
- C-H: Oc1ccc(C2[CH]O2)o1 + [H]; 430.4
- C-H: Oc1ccc([C]2CO2)o1 + [H]; 403.1
- O-H: [O]c1ccc(C2CO2)o1 + [H]; 274.5

**Sc1ccc(C2CO2)o1**

- C-H: Sc1[c]cc(C2CO2)o1 + [H]; 503.1
- C-H: Sc1c[c]c(C2CO2)o1 + [H]; 502.4
- C-C: Sc1cc[c]o1 + [CH]1CO1; 486.5
- C-H: Sc1ccc(C2[CH]O2)o1 + [H]; 432.9
- C-H: Sc1ccc([C]2CO2)o1 + [H]; 403.8
- C-S: [SH] + [c]1ccc(C2CO2)o1; 395.6
- S-H: [S]c1ccc(C2CO2)o1 + [H]; 300.9

**Sc1ccco1**

- C-H: Sc1c[c]co1 + [H]; 501.2
- C-H: Sc1cc[c]o1 + [H]; 499.7
- C-S: [SH] + [c]1ccco1; 396.5
- S-H: [S]c1ccco1 + [H]; 305.3